# Conformers, calculated (gas phase, atoms numbered as in the SMILES, hydrogens last, ±0.4 kJ/mol)

## NNc1cc(NS(=O)(=O)c2n[nH]nc2S)ccc1NO

conformer: shape | relative energy (kJ/mol)
1: H21-N1-N2-C3 150°; N1-N2-C3-C4 -12°; C4-C5-N6-S7 -96°; C5-N6-S7-O8 171°; N6-S7-C10-N11 83° | 0.0
2: H21-N1-N2-C3 -94°; N1-N2-C3-C4 -27°; C4-C5-N6-S7 -111°; C5-N6-S7-O8 -62°; N6-S7-C10-N11 70° | 6.3
3: H21-N1-N2-C3 -93°; N1-N2-C3-C4 -14°; C4-C5-N6-S7 113°; C5-N6-S7-O8 -163°; N6-S7-C10-N11 104°; hydrogen bond N2-H···O20 2.13 Å | 7.9
4: H21-N1-N2-C3 -152°; N1-N2-C3-C4 13°; C4-C5-N6-S7 -109°; C5-N6-S7-O8 -62°; N6-S7-C10-N11 -105° | 9.3
5: H21-N1-N2-C3 -80°; N1-N2-C3-C4 -106°; C4-C5-N6-S7 68°; C5-N6-S7-O8 168°; N6-S7-C10-N11 -104° | 9.4

## NNc1cc(Nc2ccccc2)cc2nn[nH]c12

1: H19-N1-N2-C3 -155°; N1-N2-C3-C4 -150°; C4-C5-N6-C7 -57°; C5-N6-C7-C8 175° | 0.0
2: H19-N1-N2-C3 -88°; N1-N2-C3-C4 152°; C4-C5-N6-C7 -62°; C5-N6-C7-C8 -1° | 1.1
3: H19-N1-N2-C3 -154°; N1-N2-C3-C4 -153°; C4-C5-N6-C7 -171°; C5-N6-C7-C8 46° | 2.8
4: H19-N1-N2-C3 83°; N1-N2-C3-C4 -16°; C4-C5-N6-C7 52°; C5-N6-C7-C8 12° | 9.4
5: H19-N1-N2-C3 36°; N1-N2-C3-C4 15°; C4-C5-N6-C7 -173°; C5-N6-C7-C8 48° | 10.7

## NNc1cc(O)cc(/C=C/c2nnn[nH]2)c1S(N)(=O)=O

1: H21-N1-N2-C3 76°; N1-N2-C3-C4 -11°; C4-C5-O6-H25 179°; C7-C8-C9-C10 42°; C9-C10-C11-N12 158°; hydrogen bond N2-H···O20 1.99 Å | 0.0
2: H21-N1-N2-C3 -108°; N1-N2-C3-C4 -14°; C4-C5-O6-H25 -179°; C7-C8-C9-C10 35°; C9-C10-C11-N12 -178°; hydrogen bond N2-H···O19 1.82 Å | 5.5
3: H21-N1-N2-C3 -104°; N1-N2-C3-C4 -18°; C4-C5-O6-H25 1°; C7-C8-C9-C10 -39°; C9-C10-C11-N12 19°; hydrogen bond N2-H···O20 1.85 Å | 6.5
4: H21-N1-N2-C3 45°; N1-N2-C3-C4 12°; C4-C5-O6-H25 0°; C7-C8-C9-C10 46°; C9-C10-C11-N12 164°; hydrogen bond N2-H···O19 1.95 Å | 7.6
5: H21-N1-N2-C3 -141°; N1-N2-C3-C4 18°; C4-C5-O6-H25 0°; C7-C8-C9-C10 108°; C9-C10-C11-N12 -14°; hydrogen bond N2-H···O20 1.86 Å | 10.4

## NNc1cc(O)cc(/C=C\c2nnn[nH]2)c1S(N)(=O)=O

1: H21-N1-N2-C3 -99°; N1-N2-C3-C4 -16°; C4-C5-O6-H25 -1°; C7-C8-C9-C10 -75°; C9-C10-C11-N12 -46°; hydrogen bond N2-H···O19 1.90 Å; hydrogen bond N18-H···N12 2.10 Å | 0.0
2: H21-N1-N2-C3 44°; N1-N2-C3-C4 15°; C4-C5-O6-H25 177°; C7-C8-C9-C10 68°; C9-C10-C11-N12 -135°; hydrogen bond N2-H···O19 1.91 Å | 8.7
3: H21-N1-N2-C3 -135°; N1-N2-C3-C4 14°; C4-C5-O6-H25 2°; C7-C8-C9-C10 75°; C9-C10-C11-N12 -135°; hydrogen bond N2-H···O19 1.86 Å; hydrogen bond N15-H···O20 1.96 Å | 8.7
4: H21-N1-N2-C3 -47°; N1-N2-C3-C4 -13°; C4-C5-O6-H25 0°; C7-C8-C9-C10 -84°; C9-C10-C11-N12 -163°; hydrogen bond N2-H···O19 1.86 Å | 12.8
5: H21-N1-N2-C3 73°; N1-N2-C3-C4 -14°; C4-C5-O6-H25 2°; C7-C8-C9-C10 71°; C9-C10-C11-N12 -133°; hydrogen bond N2-H···O20 1.87 Å; hydrogen bond N15-H···O19 1.97 Å | 13.3

## NNc1cc(O)on1

1: H9-N1-N2-C3 -29°; N1-N2-C3-C4 168°; C4-C5-O6-H13 178° | 0.0
2: H9-N1-N2-C3 85°; N1-N2-C3-C4 168°; C4-C5-O6-H13 0° | 7.2
3: H9-N1-N2-C3 149°; N1-N2-C3-C4 -36°; C4-C5-O6-H13 -179° | 7.9
4: H9-N1-N2-C3 -32°; N1-N2-C3-C4 -38°; C4-C5-O6-H13 -180° | 8.3
5: H9-N1-N2-C3 150°; N1-N2-C3-C4 -37°; C4-C5-O6-H13 -1° | 14.0

## NNc1cc(OC(F)(F)F)cnn1

1: H14-N1-N2-C3 -97°; N1-N2-C3-C4 -26°; C4-C5-O6-C7 -3°; C5-O6-C7-F8 -60° | 0.0
2: H14-N1-N2-C3 29°; N1-N2-C3-C4 -168°; C4-C5-O6-C7 2°; C5-O6-C7-F8 -62° | 0.3
3: H14-N1-N2-C3 143°; N1-N2-C3-C4 -25°; C4-C5-O6-C7 177°; C5-O6-C7-F8 62° | 2.9
4: H14-N1-N2-C3 -30°; N1-N2-C3-C4 168°; C4-C5-O6-C7 178°; C5-O6-C7-F8 -179° | 3.4
5: H14-N1-N2-C3 -83°; N1-N2-C3-C4 25°; C4-C5-O6-C7 4°; C5-O6-C7-F8 -62° | 5.0